Conformers (computed, isolated molecules, atoms numbered as in the SMILES, hydrogens last, ±0.1 kcal/mol):

**O=C(O)C(O)(O)Cc1ccc(C(F)(F)F)cc1**

conformer: shape | energy above the lowest (kcal/mol)
1: O1-C2-O3-H18 -2°; O1-C2-C4-O5 -18°; C2-C4-O5-H19 33°; C2-C4-O6-H20 -179°; C2-C4-C7-C8 -175°; hydrogen bond O5-H···O1 2.17 Å | 0.00
2: O1-C2-O3-H18 1°; O1-C2-C4-O5 -108°; C2-C4-O5-H19 151°; C2-C4-O6-H20 -21°; C2-C4-C7-C8 -54°; hydrogen bond O6-H···O1 2.09 Å | 0.11
3: O1-C2-O3-H18 1°; O1-C2-C4-O5 132°; C2-C4-O5-H19 59°; C2-C4-O6-H20 170°; C2-C4-C7-C8 -171° | 0.65
4: O1-C2-O3-H18 -176°; O1-C2-C4-O5 37°; C2-C4-O5-H19 -24°; C2-C4-O6-H20 -89°; C2-C4-C7-C8 -60°; hydrogen bond O3-H···O6 2.07 Å; hydrogen bond O5-H···O1 2.15 Å | 0.69
5: O1-C2-O3-H18 -168°; O1-C2-C4-O5 142°; C2-C4-O5-H19 -86°; C2-C4-O6-H20 -15°; C2-C4-C7-C8 58°; hydrogen bond O3-H···O5 2.14 Å; hydrogen bond O6-H···O1 2.07 Å | 1.04

**CCc1cccc(CCC[C@H]2CCCS2)c1**

1: C1-C2-C3-C4 88°; C6-C7-C8-C9 74°; C7-C8-C9-C10 61°; C8-C9-C10-C11 180°; C9-C10-C11-C12 178° | 0.00
2: C1-C2-C3-C4 -90°; C6-C7-C8-C9 -93°; C7-C8-C9-C10 176°; C8-C9-C10-C11 -180°; C9-C10-C11-C12 177° | 0.03
3: C1-C2-C3-C4 88°; C6-C7-C8-C9 -108°; C7-C8-C9-C10 62°; C8-C9-C10-C11 179°; C9-C10-C11-C12 65° | 0.20
4: C1-C2-C3-C4 85°; C6-C7-C8-C9 -98°; C7-C8-C9-C10 179°; C8-C9-C10-C11 177°; C9-C10-C11-C12 177° | 0.25
5: C1-C2-C3-C4 -84°; C6-C7-C8-C9 87°; C7-C8-C9-C10 178°; C8-C9-C10-C11 178°; C9-C10-C11-C12 178° | 0.32

**c1ccc(Cc2csc(-c3ccccc3)n2)cc1**

1: C3-C4-C5-C6 -83°; C4-C5-C6-C7 -2°; S8-C9-C10-C11 173° | 0.00
2: C3-C4-C5-C6 -74°; C4-C5-C6-C7 -106°; S8-C9-C10-C11 180° | 0.74
3: C3-C4-C5-C6 -83°; C4-C5-C6-C7 -108°; S8-C9-C10-C11 0° | 0.76
4: C3-C4-C5-C6 -94°; C4-C5-C6-C7 -113°; S8-C9-C10-C11 174° | 0.82
5: C3-C4-C5-C6 -59°; C4-C5-C6-C7 115°; S8-C9-C10-C11 1° | 0.98

**C[S@](=O)[N@]1C[C@H]1C(N)=O**

1: C1-S2-N4-C5 151°; C5-C6-C7-N8 57°; C6-C7-N8-H16 178° | 0.00
2: C1-S2-N4-C5 156°; C5-C6-C7-N8 -162°; C6-C7-N8-H16 6° | 2.18
3: C1-S2-N4-C5 151°; C5-C6-C7-N8 -21°; C6-C7-N8-H16 -178° | 3.14

**C[S@](=O)[N@@]1C[C@@H]1C(N)=O**

1: C1-S2-N4-C5 88°; C5-C6-C7-N8 -61°; C6-C7-N8-H16 -176° | 0.00
2: C1-S2-N4-C5 89°; C5-C6-C7-N8 163°; C6-C7-N8-H16 175° | 2.18
3: C1-S2-N4-C5 87°; C5-C6-C7-N8 -140°; C6-C7-N8-H16 172° | 3.21

**COc1cc(P(C)C)c(F)cc1OC(=O)n1ccc(F)n1**

1: C1-O2-C3-C4 -4°; C4-C5-P6-C7 127°; C11-C12-O13-C14 113°; C12-O13-C14-O15 -8°; O13-C14-N16-C17 178° | 0.00
2: C1-O2-C3-C4 3°; C4-C5-P6-C7 -115°; C11-C12-O13-C14 -114°; C12-O13-C14-O15 7°; O13-C14-N16-C17 -179° | 0.14
3: C1-O2-C3-C4 7°; C4-C5-P6-C7 129°; C11-C12-O13-C14 -114°; C12-O13-C14-O15 12°; O13-C14-N16-C17 6° | 1.05
4: C1-O2-C3-C4 7°; C4-C5-P6-C7 -15°; C11-C12-O13-C14 -115°; C12-O13-C14-O15 12°; O13-C14-N16-C17 4° | 1.08
5: C1-O2-C3-C4 3°; C4-C5-P6-C7 -51°; C11-C12-O13-C14 -113°; C12-O13-C14-O15 7°; O13-C14-N16-C17 -178° | 1.61